**Proton affinities (computed, gas phase, 298.15 K, from a machine-learned potential, ±0.5 kcal/mol)**

OCCCCC(Cl)Cl:

ion formed: atom; proton affinity (kcal/mol)
[OH2+]CCCCC(Cl)Cl: O; 194.2

C#CCCCOC=O:

C#CCCCOC=[OH+]: O; 193.9
C#CCCC[OH+]C=O: O; 181.9

C=C(C)CCOC=O:

C=C(C)CCOC=[OH+]: O; 195.4
C=C(C)CC[OH+]C=O: O; 179.3

CC#CCCOC=O:

CC#CCCOC=[OH+]: O; 197.8
CC#CCC[OH+]C=O: O; 178.7

CC(=O)NCCOC=O:

CC(=[OH+])NCCOC=O: O; 218.1

CC(=O)OCCOC=O:

CC(=[OH+])OCCOC=O: O; 203.3
CC(=O)OCCOC=[OH+]: O; 196.0